## Acidities, computed (gas phase, 298.15 K, ±0.5 kcal/mol)

### COC(=O)C(N)C(C)(C)C

{"ion_formed": "COC(=O)[C-](N)C(C)(C)C", "atom": "C", "deprotonation_enthalpy_kcal_per_mol": 373.1}
{"ion_formed": "COC(=O)C([NH-])C(C)(C)C", "atom": "N", "deprotonation_enthalpy_kcal_per_mol": 385.4}

### NCCNC(=O)c1cccc(O)c1

{"ion_formed": "NCCNC(=O)c1cccc([O-])c1", "atom": "O", "deprotonation_enthalpy_kcal_per_mol": 342.0}
{"ion_formed": "NCC[N-]C(=O)c1cccc(O)c1", "atom": "N", "deprotonation_enthalpy_kcal_per_mol": 350.8}

### CO (methanol)

{"ion_formed": "C[O-] (methoxide)", "atom": "O", "deprotonation_enthalpy_kcal_per_mol": 382.2}

### CC(=O)Nc1cscc1Cc1ccccc1

{"ion_formed": "CC(=O)[N-]c1cscc1Cc1ccccc1", "atom": "N", "deprotonation_enthalpy_kcal_per_mol": 344.8}
{"ion_formed": "[CH2-]C(=O)Nc1cscc1Cc1ccccc1", "atom": "C", "deprotonation_enthalpy_kcal_per_mol": 369.4}